## Effects of one substituent (computed, gas phase, 298.15 K, ±2 kJ/mol)

### Hydrolysis of the C(=O)-O bond with O

substituent,molecule,product,reaction enthalpy (kJ/mol)
methylthio,CSCOC(=O)NCC=O,CSCO + O=CCNC(=O)O,3.2
cyano,N#CCOC(=O)NCC=O,N#CCO + O=CCNC(=O)O,8.4
mercapto,O=CCNC(=O)OCS,O=CCNC(=O)O + OCS,12.4
dimethylamino,CN(C)COC(=O)NCC=O,CN(C)CO + O=CCNC(=O)O,14.8
H,COC(=O)NCC=O,CO + O=CCNC(=O)O,17.6

### Proton affinity

substituent,molecule,product,proton affinity (kJ/mol)
chloro,COC(=O)CCl,COC(=[OH+])CCl,813.4
4-chlorophenyl,COC(=O)Cc1ccc(Cl)cc1,COC(=[OH+])Cc1ccc(Cl)cc1,845.4
benzyl,COC(=O)CCc1ccccc1,COC(=[OH+])CCc1ccccc1,866.0
carboxymethyl,COC(=O)CCC(=O)O,COC(=[OH+])CCC(=O)O,880.9
2-oxopropyl,COC(=O)CCC(C)=O,COC(=[OH+])CCC(C)=O,894.8

substituent,molecule,product,proton affinity (kJ/mol)
cyano,N#Cc1cnc(Cl)cn1,N#Cc1c[nH+]c(Cl)cn1,803.2
bromo,Clc1cnc(Br)cn1,Clc1cnc(Br)c[nH+]1,836.2
carbamoyl,NC(=O)c1cnc(Cl)cn1,NC(=O)c1c[nH+]c(Cl)cn1,849.7
ethynyl,C#Cc1cnc(Cl)cn1,C#Cc1c[nH+]c(Cl)cn1,850.4
hydroxymethyl,OCc1cnc(Cl)cn1,OCc1c[nH+]c(Cl)cn1,874.1